**Computed geometry (isolated molecules, Å, at the energy minimum)**

27
C11H12FNO2
H -1.177 -2.449 -2.646
C -0.521 1.385 2.150
C 0.868 -1.879 -2.581
H 3.159 0.442 1.479
H -1.999 -2.275 -0.466
H 1.590 0.751 -0.418
H -2.079 1.250 0.035
F 2.517 0.700 3.966
H 0.032 1.333 4.241
O -0.285 1.101 -2.540
O 1.616 -1.596 -1.680
N -1.021 -0.741 -1.470
C -0.749 0.597 -1.528
C 2.128 0.713 1.650
C -0.092 1.229 0.833
C 0.353 1.215 3.217
C -0.601 -1.521 -2.604
H -0.388 -1.889 0.182
H 1.224 -2.437 -3.464
H -0.790 -0.966 -3.523
H -1.554 1.643 2.349
C -1.061 1.440 -0.308
C 1.240 0.893 0.595
C 1.666 0.878 2.942
C -1.300 -1.469 -0.246
H -1.017 2.471 -0.655
H -1.756 -0.817 0.490

Structure: CN(CC=O)C(=O)Cc1ccc(F)cc1

31
C10H18N2O
C -1.514 -1.057 0.342
H 2.983 -0.244 -2.070
O 0.868 2.015 -0.102
H -1.054 -1.985 0.686
C 0.235 0.373 1.499
C -2.008 1.333 0.848
H -1.671 0.483 3.425
H -3.079 1.131 0.793
H 2.819 -1.735 -0.229
H -1.850 2.166 1.534
H -2.882 -0.532 2.638
H 0.344 1.202 2.199
N 1.615 -0.053 -0.536
H 1.774 1.174 -3.719
N -0.119 -1.339 -3.471
C -1.273 0.084 1.328
H 1.322 -2.044 -1.131
C 1.762 -1.479 -0.309
H -2.584 -1.239 0.240
H 0.570 1.574 -2.490
C -1.814 -0.318 2.699
C 0.477 -0.382 -3.215
H -1.665 1.649 -0.135
C 0.927 0.837 0.237
H 0.719 -0.496 1.943
H 2.764 1.411 -1.467
C 1.251 0.800 -2.839
H -1.123 -0.830 -0.651
C 2.252 0.486 -1.724
H 1.266 -1.773 0.606
H -1.311 -1.211 3.073

Structure: CN(CCC#N)C(=O)CC(C)(C)C